Bond dissociation enthalpies of CC(=O)C(O)=CC(=O)CCC(=O)O, calculated (gas phase, 298.15 K, some bonds left out, ±2 kJ/mol)

| bond | radicals formed | bond dissociation enthalpy (kJ/mol) |
| --- | --- | --- |
| C-C | [CH2]C(=O)C=C(O)C(C)=O + [CH2]C(=O)O | 339 |
| C-C | [CH3] + O=[C]C(O)=CC(=O)CCC(=O)O | 372 |
| C-C | CC(=O)C(O)=C[C]=O + [CH2]CC(=O)O | 378 |
| C-H | CC(=O)C(O)=CC(=O)[CH]CC(=O)O + [H] | 387 |
| C-C | [CH2]CC(=O)C=C(O)C(C)=O + O=[C]O | 392 |
| C-H | [CH2]C(=O)C(O)=CC(=O)CCC(=O)O + [H] | 399 |
| C-H | CC(=O)C(O)=CC(=O)C[CH]C(=O)O + [H] | 400 |
| O-H | CC(=O)C([O])=CC(=O)CCC(=O)O + [H] | 415 |
| C-C | [CH]=C(O)C(C)=O + O=[C]CCC(=O)O | 439 |
| C-O | CC(=O)C(O)=CC(=O)CC[C]=O + [OH] | 461 |
| O-H | CC(=O)C(O)=CC(=O)CCC([O])=O + [H] | 462 |
| C-H | CC(=O)C(O)=[C]C(=O)CCC(=O)O + [H] | 482 |
| C-O | CC(=O)[C]=CC(=O)CCC(=O)O + [OH] | 488 |